## Enthalpies of homolysis of N#CCC1CN=NN1 (computed, gas phase, 298.15 K, ±1.9 kJ/mol)

bond  radicals formed         enthalpy of homolysis (kJ/mol)
C-C   [CH2]C#N + [CH]1CN=NN1  311
C-H   N#CCC1[CH]N=NN1 + [H]   352
C-H   N#CC[C]1CN=NN1 + [H]    385
C-H   N#C[CH]C1CN=NN1 + [H]   394
N-H   N#CCC1CN=N[N]1 + [H]    395
C-C   [C]#N + [CH2]C1CN=NN1   503